Reaction energies (computed, isolated molecules, 298.15 K, from a machine-learned potential, ±0.6 kcal/mol)

reaction: type; ΔH (kcal/mol); Gibbs energy of reaction (kcal/mol)
CC(=O)OCC(C)[N+](=O)[O-] + ClCl -> CC(=O)OCC(CCl)[N+](=O)[O-] + Cl: chlorination of a saturated carbon; -24.9; -24.2
CC(=O)OCC(C)[N+](=O)[O-] + C -> CC + CC(=O)OCC[N+](=O)[O-]: exchange of groups with methane; 6.5; 5.6
CC(Br)CC(C)(C)C + C -> CC(C)C + CCC(C)Br: exchange of groups with methane; 2.1; -0.1
CC(Br)CC(C)(C)C + Cl -> CC(Cl)CC(C)(C)C + Br: exchange of bromine for chlorine; 1.7; 1.6
CC(Br)CCc1ccccc1 + ClCl -> CC(Br)CCc1ccc(Cl)cc1 + Cl: chlorination of the aromatic ring; -29.5; -28.8
CC(Br)CCc1ccccc1 + ClCl -> CC(Cl)(Br)CCc1ccccc1 + Cl: chlorination of a saturated carbon; -27.2; -26.5
CC(Br)CN(C)C + ClCl -> CC(Br)C(Cl)N(C)C + Cl: chlorination of a saturated carbon; -34.5; -33.8
CC(Br)CN(C)C + N -> CC(N)CN(C)C + Br: exchange of bromine for amino; 3.9; 4.6
CC(Br)CS(C)(=O)=O -> CC=CS(C)(=O)=O + Br: loss of hydrogen bromide; 16.9; 5.9
CC(Br)CS(C)(=O)=O + ClCl -> CC(Cl)(Br)CS(C)(=O)=O + Cl: chlorination of a saturated carbon; -25.2; -24.0
CC(Br)C[N+](=O)[O-] + C -> CC(C)Br + C[N+](=O)[O-]: exchange of groups with methane; 2.2; -0.3
CC(Br)C[N+](=O)[O-] + N -> CC(N)C[N+](=O)[O-] + Br: exchange of bromine for amino; 3.3; 4.3